# Acidities (calculated, isolated molecules, 298.15 K, machine-learned potential, ±0.5 kcal/mol)

## CC(=O)COC(=O)C(O)C(N)=O

ion formed,atom,deprotonation enthalpy (kcal/mol)
CC(=O)COC(=O)[C-](O)C(N)=O,C,338.6
CC(=O)COC(=O)C(O)C([NH-])=O,N,341.2
[CH2-]C(=O)COC(=O)C(O)C(N)=O,C,341.7
CC(=O)[CH-]OC(=O)C(O)C(N)=O,C,341.8
CC(=O)COC(=O)C([O-])C(N)=O,O,348.3

## CC(=O)CC(=O)CC(N)=O

ion formed,atom,deprotonation enthalpy (kcal/mol)
CC(=O)[CH-]C(=O)CC(N)=O,C,331.1
CC(=O)CC(=O)[CH-]C(N)=O,C,337.9
[CH2-]C(=O)CC(=O)CC(N)=O,C,342.1
CC(=O)CC(=O)CC([NH-])=O,N,347.3

## Brc1cc(Cc2ccccc2)[nH]n1

ion formed,atom,deprotonation enthalpy (kcal/mol)
Brc1cc(Cc2ccccc2)[n-]n1,N,340.9

## COCNC(=O)CC(C)(C)C

ion formed,atom,deprotonation enthalpy (kcal/mol)
COC[N-]C(=O)CC(C)(C)C,N,354.9
COCNC(=O)[CH-]C(C)(C)C,C,367.9

## CN(C)CC(C#N)c1ccc(F)cc1

ion formed,atom,deprotonation enthalpy (kcal/mol)
CN(C)C[C-](C#N)c1ccc(F)cc1,C,346.2